Conformers (computed, gas phase, atoms numbered as in the SMILES, hydrogens last, ±0.4 kJ/mol)

Fc1ccc(CCCC(F)F)cc1:

conformer: shape | relative energy (kJ/mol)
- 1: C4-C5-C6-C7 75°; C5-C6-C7-C8 63°; C6-C7-C8-C9 -179°; C7-C8-C9-F10 -179° | 0.0
- 2: C4-C5-C6-C7 93°; C5-C6-C7-C8 -179°; C6-C7-C8-C9 -179°; C7-C8-C9-F10 64° | 1.2
- 3: C4-C5-C6-C7 105°; C5-C6-C7-C8 -59°; C6-C7-C8-C9 -73°; C7-C8-C9-F10 -53° | 2.1
- 4: C4-C5-C6-C7 83°; C5-C6-C7-C8 175°; C6-C7-C8-C9 61°; C7-C8-C9-F10 58° | 3.5
- 5: C4-C5-C6-C7 -64°; C5-C6-C7-C8 -63°; C6-C7-C8-C9 82°; C7-C8-C9-F10 60° | 3.5

CN(CC(N)=O)c1ccccc1:

- 1: C1-N2-C3-C4 -127°; N2-C3-C4-N5 18°; C3-C4-N5-H18 -12°; C1-N2-C7-C8 13° | 0.0
- 2: C1-N2-C3-C4 92°; N2-C3-C4-N5 13°; C3-C4-N5-H18 -3°; C1-N2-C7-C8 -176° | 1.8
- 3: C1-N2-C3-C4 87°; N2-C3-C4-N5 -2°; C3-C4-N5-H18 20°; C1-N2-C7-C8 -171° | 3.4
- 4: C1-N2-C3-C4 73°; N2-C3-C4-N5 28°; C3-C4-N5-H18 -3°; C1-N2-C7-C8 115° | 6.9

C#CC[C@@H](O)[C@@H](O)Cl:

- 1: C2-C3-C4-O5 175°; C3-C4-O5-H13 64°; C3-C4-C6-O7 177°; C4-C6-O7-H15 41°; hydrogen bond O7-H···O5 2.27 Å | 0.0
- 2: C2-C3-C4-O5 65°; C3-C4-O5-H13 57°; C3-C4-C6-O7 180°; C4-C6-O7-H15 40°; hydrogen bond O7-H···O5 2.22 Å | 6.1
- 3: C2-C3-C4-O5 176°; C3-C4-O5-H13 170°; C3-C4-C6-O7 -178°; C4-C6-O7-H15 177° | 8.8
- 4: C2-C3-C4-O5 -66°; C3-C4-O5-H13 177°; C3-C4-C6-O7 62°; C4-C6-O7-H15 -171° | 9.4
- 5: C2-C3-C4-O5 -36°; C3-C4-O5-H13 45°; C3-C4-C6-O7 -180°; C4-C6-O7-H15 43°; hydrogen bond O7-H···O5 2.19 Å | 9.7

C#CC[C@@H](O)[C@H](O)Cl:

- 1: C2-C3-C4-O5 177°; C3-C4-O5-H13 -172°; C3-C4-C6-O7 -64°; C4-C6-O7-H15 -42°; hydrogen bond O7-H···O5 2.24 Å | 0.0
- 2: C2-C3-C4-O5 69°; C3-C4-O5-H13 -168°; C3-C4-C6-O7 -65°; C4-C6-O7-H15 -42°; hydrogen bond O7-H···O5 2.23 Å | 6.1
- 3: C2-C3-C4-O5 56°; C3-C4-O5-H13 -50°; C3-C4-C6-O7 -71°; C4-C6-O7-H15 -45°; hydrogen bond O7-H···O5 2.13 Å | 7.0
- 4: C2-C3-C4-O5 -66°; C3-C4-O5-H13 174°; C3-C4-C6-O7 -176°; C4-C6-O7-H15 171° | 9.8
- 5: C2-C3-C4-O5 -51°; C3-C4-O5-H13 -173°; C3-C4-C6-O7 -65°; C4-C6-O7-H15 -33° | 11.8

CC(=O)C[C@@H](Br)CCCc1ccccc1:

- 1: C1-C2-C4-C5 173°; C2-C4-C5-Br6 168°; C4-C5-C7-C8 175°; C5-C7-C8-C9 -75°; C7-C8-C9-C10 68° | 0.0
- 2: C1-C2-C4-C5 173°; C2-C4-C5-Br6 166°; C4-C5-C7-C8 171°; C5-C7-C8-C9 -179°; C7-C8-C9-C10 177° | 0.8
- 3: C1-C2-C4-C5 -131°; C2-C4-C5-Br6 66°; C4-C5-C7-C8 176°; C5-C7-C8-C9 -175°; C7-C8-C9-C10 -61° | 0.9
- 4: C1-C2-C4-C5 167°; C2-C4-C5-Br6 174°; C4-C5-C7-C8 -51°; C5-C7-C8-C9 -176°; C7-C8-C9-C10 63° | 3.1

CC#CCOC(=O)/C=C\c1ccco1:

- 1: C3-C4-O5-C6 180°; C4-O5-C6-O7 0°; O5-C6-C8-C9 179°; C8-C9-C10-C11 0° | 0.0
- 2: C3-C4-O5-C6 -79°; C4-O5-C6-O7 -3°; O5-C6-C8-C9 -177°; C8-C9-C10-C11 -1° | 0.5